Bond dissociation enthalpies, calculated (isolated molecules, 298.15 K, from a machine-learned potential, ±2 kJ/mol):

**CSc1nnc(N(C)C)[nH]1**

bond: radicals formed; bond dissociation enthalpy (kJ/mol)
C-S: methyl radical ([CH3]) + CN(C)c1nnc([S])[nH]1; 259.5
C-S: C[S] + CN(C)c1nn[c][nH]1; 387.5
C-N: CSc1nn[c][nH]1 + C[N]C; 434.8
C-N: C[N]c1nnc(SC)[nH]1 + methyl radical ([CH3]); 280.0
C-H: [CH2]Sc1nnc(N(C)C)[nH]1 + hydrogen atom ([H]); 401.8
C-H: [CH2]N(C)c1nnc(SC)[nH]1 + hydrogen atom ([H]); 383.8
N-H: CSC1=NN=C(N(C)C)[N]1 + hydrogen atom ([H]); 317.3

**CSc1nnc[nH]1**

C-S: methyl radical ([CH3]) + [S]c1nnc[nH]1; 285.4
C-S: C[S] + [c]1nnc[nH]1; 391.5
C-H: [CH2]Sc1nnc[nH]1 + hydrogen atom ([H]); 403.1
C-H: CSc1nn[c][nH]1 + hydrogen atom ([H]); 495.1
N-H: CSC1=NN=C[N]1 + hydrogen atom ([H]); 384.9

**CSc1nnccc1[N+](=O)[O-]**

C-S: methyl radical ([CH3]) + O=[N+]([O-])c1ccnnc1[S]; 300.5
C-S: C[S] + O=[N+]([O-])c1[c]nncc1; 346.9
C-H: [CH2]Sc1nnccc1[N+](=O)[O-] + hydrogen atom ([H]); 387.3
C-H: CSc1nn[c]cc1[N+](=O)[O-] + hydrogen atom ([H]); 460.7
C-H: CSc1nnc[c]c1[N+](=O)[O-] + hydrogen atom ([H]); 475.1
C-N: CSc1[c]ccnn1 + O=[N+][O-]; 260.8

**CSc1nnco1**

C-S: methyl radical ([CH3]) + [S]c1nnco1; 300.8
C-S: C[S] + [c]1nnco1; 402.8
C-H: [CH2]Sc1nnco1 + hydrogen atom ([H]); 405.0
C-H: CSc1nn[c]o1 + hydrogen atom ([H]); 506.0